## Conformers, calculated (isolated molecules, atoms numbered as in the SMILES, hydrogens last, ±0.1 kcal/mol)

### C#C[C@@H]1C[C@@H]2C[C@@H]3CSC[C@H](NC(=O)Oc4nnon4)[C@H]3[C@H]2C1

conformer,shape,ΔE (kcal/mol)
1,C10-C11-N12-C13 124°; C11-N12-C13-O14 -6°; N12-C13-O15-C16 -173°; C13-O15-C16-N17 71°; C6 on C7 equatorial; N12 on C11 equatorial; C22 on C21 equatorial,0.00
2,C10-C11-N12-C13 86°; C11-N12-C13-O14 3°; N12-C13-O15-C16 174°; C13-O15-C16-N17 -73°; C6 on C7 equatorial; N12 on C11 equatorial; C22 on C21 equatorial,0.49
3,C10-C11-N12-C13 117°; C11-N12-C13-O14 -3°; N12-C13-O15-C16 175°; C13-O15-C16-N17 -75°,1.68
4,C10-C11-N12-C13 89°; C11-N12-C13-O14 6°; N12-C13-O15-C16 -174°; C13-O15-C16-N17 75°,1.73
5,C10-C11-N12-C13 77°; C11-N12-C13-O14 6°; N12-C13-O15-C16 -176°; C13-O15-C16-N17 76°,1.76

### COC[C@@H]1C(=O)NC(=O)[C@H]1[S@](C)=O

conformer,shape,ΔE (kcal/mol)
1,C1-O2-C3-C4 -176°; O2-C3-C4-C5 64°; C8-C10-S11-C12 -77°,0.00
2,C1-O2-C3-C4 -173°; O2-C3-C4-C5 66°; C8-C10-S11-C12 -172°,1.37
3,C1-O2-C3-C4 71°; O2-C3-C4-C5 171°; C8-C10-S11-C12 -81°,1.39
4,C1-O2-C3-C4 177°; O2-C3-C4-C5 175°; C8-C10-S11-C12 -82°,3.21

### O=[N+]([O-])C1CCN(c2ccccc2)CC1

conformer,shape,ΔE (kcal/mol)
1,O1-N2-C4-C5 -123°; C6-N7-C8-C9 -60°,0.00
2,O1-N2-C4-C5 123°; C6-N7-C8-C9 -3°,1.05
3,O1-N2-C4-C5 92°; C6-N7-C8-C9 -29°,4.47